Computed conformers (gas phase, atoms numbered as in the SMILES, hydrogens last, ±0.4 kJ/mol)

C[C@@H](c1nc[nH]n1)[P@@](C)[C@H](S)S(=O)(=O)Nc1ccon1

| conformer | shape | ΔE (kJ/mol) |
| --- | --- | --- |
| 1 | C1-C2-C3-N4 -167°; C1-C2-P8-C9 56°; C2-P8-C10-S11 -77°; P8-C10-S11-H31 -61°; P8-C10-S12-O13 180° | 0.00 |
| 2 | C1-C2-C3-N4 55°; C1-C2-P8-C9 -44°; C2-P8-C10-S11 -172°; P8-C10-S11-H31 -52°; P8-C10-S12-O13 66° | 2.13 |
| 3 | C1-C2-C3-N4 27°; C1-C2-P8-C9 55°; C2-P8-C10-S11 -75°; P8-C10-S11-H31 -61°; P8-C10-S12-O13 43° | 3.37 |
| 4 | C1-C2-C3-N4 -151°; C1-C2-P8-C9 173°; C2-P8-C10-S11 -84°; P8-C10-S11-H31 -65°; P8-C10-S12-O13 -169° | 5.13 |
| 5 | C1-C2-C3-N4 66°; C1-C2-P8-C9 81°; C2-P8-C10-S11 -149°; P8-C10-S11-H31 -70°; P8-C10-S12-O13 135°; hydrogen bond N15-H···N4 1.97 Å | 14.65 |

C[C@@H](c1nc[nH]n1)[P@](C)[C@@H](S)S(=O)(=O)Nc1ccon1

| conformer | shape | ΔE (kJ/mol) |
| --- | --- | --- |
| 1 | C1-C2-C3-N4 -165°; C1-C2-P8-C9 161°; C2-P8-C10-S11 67°; P8-C10-S11-H31 -173°; P8-C10-S12-O13 -48° | 0.00 |
| 2 | C1-C2-C3-N4 -39°; C1-C2-P8-C9 57°; C2-P8-C10-S11 171°; P8-C10-S11-H31 48°; P8-C10-S12-O13 -163°; hydrogen bond N15-H···N7 1.85 Å | 0.03 |
| 3 | C1-C2-C3-N4 36°; C1-C2-P8-C9 -126°; C2-P8-C10-S11 -91°; P8-C10-S11-H31 69°; P8-C10-S12-O13 160°; hydrogen bond N15-H···N7 1.87 Å | 2.60 |
| 4 | C1-C2-C3-N4 52°; C1-C2-P8-C9 176°; C2-P8-C10-S11 -87°; P8-C10-S11-H31 -149°; P8-C10-S12-O13 65° | 6.89 |
| 5 | C1-C2-C3-N4 -157°; C1-C2-P8-C9 165°; C2-P8-C10-S11 52°; P8-C10-S11-H31 63°; P8-C10-S12-O13 -75° | 10.48 |

C[C@@H](c1ncc(Cl)nn1)[C@H](OCCO)OC(F)(F)F

| conformer | shape | ΔE (kJ/mol) |
| --- | --- | --- |
| 1 | C1-C2-C3-N4 70°; C1-C2-C10-O11 -163°; C2-C10-O11-C12 -54°; C10-O11-C12-C13 162°; O11-C12-C13-O14 -57° | 0.00 |
| 2 | C1-C2-C3-N4 20°; C1-C2-C10-O11 59°; C2-C10-O11-C12 170°; C10-O11-C12-C13 -171°; O11-C12-C13-O14 63° | 1.67 |
| 3 | C1-C2-C3-N4 44°; C1-C2-C10-O11 -78°; C2-C10-O11-C12 120°; C10-O11-C12-C13 -151°; O11-C12-C13-O14 60°; hydrogen bond O14-H···N4 2.11 Å | 5.36 |
| 4 | C1-C2-C3-N4 -97°; C1-C2-C10-O11 178°; C2-C10-O11-C12 166°; C10-O11-C12-C13 -169°; O11-C12-C13-O14 -179° | 8.64 |
| 5 | C1-C2-C3-N4 41°; C1-C2-C10-O11 -62°; C2-C10-O11-C12 167°; C10-O11-C12-C13 -82°; O11-C12-C13-O14 -58° | 12.70 |